# Computed enthalpies of isomers (gas phase, 298.15 K, machine-learned potential, ±0.9 kJ/mol)

## C10H17NO

isomer: enthalpy above the lowest of these (kJ/mol)
- NC(=O)[C@@H]1CC[C@@H](C2CC2)CC1: 0.0
- NC(=O)[C@@H]1CC[C@H](C2CC2)CC1: 4.7

## C7H9NO2

- C=C(C)/C=C/C=N/C(=O)O: 0.0
- C=C(C)/C=C/C=N\C(=O)O: 6.8
- C=C(C)/C=C\C=N\C(=O)O: 19.3
- C=C(C)/C=C\C=N/C(=O)O: 28.8